# Calculated bond strengths (gas phase, 298.15 K, from a machine-learned potential, ±2 kJ/mol)

## CN(C)CNC(=O)OCS

bond	radicals formed	bond dissociation enthalpy (kJ/mol)
C-S	[CH2]OC(=O)NCN(C)C + sulfanyl radical ([SH])	313.1
C-N	C[N]C + [CH2]NC(=O)OCS	320.8
C-N	methyl radical ([CH3]) + C[N]CNC(=O)OCS	336.2
C-O	CN(C)CNC([O])=O + [CH2]S	349.5
S-H	CN(C)CNC(=O)OC[S] + hydrogen atom ([H])	366.9
C-N	[CH2]N(C)C + [NH]C(=O)OCS	384.4
C-H	[CH2]N(C)CNC(=O)OCS + hydrogen atom ([H])	390.0
C-H	CN(C)[CH]NC(=O)OCS + hydrogen atom ([H])	393.6
C-H	CN(C)CNC(=O)O[CH]S + hydrogen atom ([H])	406.8
C-O	CN(C)CN[C]=O + [O]CS	413.9
C-N	CN(C)C[NH] + O=[C]OCS	434.3
N-H	CN(C)C[N]C(=O)OCS + hydrogen atom ([H])	453.3

## CCc1ccc2ccc(O)cc2n1

bond	radicals formed	bond dissociation enthalpy (kJ/mol)
C-C	methyl radical ([CH3]) + [CH2]c1ccc2ccc(O)cc2n1	328.8
C-H	C[CH]c1ccc2ccc(O)cc2n1 + hydrogen atom ([H])	363.7
O-H	CCc1ccc2ccc([O])cc2n1 + hydrogen atom ([H])	366.3
C-C	ethyl radical ([CH2]C) + Oc1ccc2cc[c]nc2c1	409.8
C-H	[CH2]Cc1ccc2ccc(O)cc2n1 + hydrogen atom ([H])	425.9
C-H	CCc1c[c]c2ccc(O)cc2n1 + hydrogen atom ([H])	469.3
C-O	CCc1ccc2cc[c]cc2n1 + hydroxyl radical ([OH])	469.6
C-H	CCc1ccc2[c]cc(O)cc2n1 + hydrogen atom ([H])	472.6
C-H	CCc1[c]cc2ccc(O)cc2n1 + hydrogen atom ([H])	472.8
C-H	CCc1ccc2c[c]c(O)cc2n1 + hydrogen atom ([H])	478.4
C-H	CCc1ccc2ccc(O)[c]c2n1 + hydrogen atom ([H])	484.3

## CNC(=O)CC=O

bond	radicals formed	bond dissociation enthalpy (kJ/mol)
C-C	[CH2]C(=O)NC + formyl radical ([CH]=O)	337.5
C-C	CN[C]=O + [CH2]C=O	340.0
C-H	CNC(=O)[CH]C=O + hydrogen atom ([H])	376.0
C-H	CNC(=O)C[C]=O + hydrogen atom ([H])	377.1
C-H	[CH2]NC(=O)CC=O + hydrogen atom ([H])	391.4
C-N	methyl radical ([CH3]) + [NH]C(=O)CC=O	406.7
C-N	C[NH] + O=[C]CC=O	415.8
N-H	C[N]C(=O)CC=O + hydrogen atom ([H])	459.3

## CSCNC(=O)CCN

bond	radicals formed	bond dissociation enthalpy (kJ/mol)
C-S	C[S] + [CH2]NC(=O)CCN	280.1
C-S	methyl radical ([CH3]) + NCCC(=O)NC[S]	312.9
C-C	[CH2]C(=O)NCSC + [CH2]N	340.6
C-N	[CH2]CC(=O)NCSC + amino radical ([NH2])	370.0
C-N	[CH2]SC + [NH]C(=O)CCN	378.2
C-C	CSCN[C]=O + [CH2]CN	379.6
C-H	CS[CH]NC(=O)CCN + hydrogen atom ([H])	381.0
C-H	CSCNC(=O)C[CH]N + hydrogen atom ([H])	386.8
C-H	[CH2]SCNC(=O)CCN + hydrogen atom ([H])	393.0
C-H	CSCNC(=O)[CH]CN + hydrogen atom ([H])	401.5
C-N	CSC[NH] + NCC[C]=O	411.7
N-H	CSCNC(=O)CC[NH] + hydrogen atom ([H])	420.5
N-H	CSC[N]C(=O)CCN + hydrogen atom ([H])	450.6

## CC#CC1CC1c1ccc(C#N)cc1

bond	radicals formed	bond dissociation enthalpy (kJ/mol)
C-H	[CH2]C#CC1CC1c1ccc(C#N)cc1 + hydrogen atom ([H])	374.5
C-H	CC#CC1C[C]1c1ccc(C#N)cc1 + hydrogen atom ([H])	405.2
C-H	CC#C[C]1CC1c1ccc(C#N)cc1 + hydrogen atom ([H])	410.7
C-H	CC#CC1[CH]C1c1ccc(C#N)cc1 + hydrogen atom ([H])	450.8
C-H	CC#CC1CC1c1[c]cc(C#N)cc1 + hydrogen atom ([H])	469.5
C-C	CC#CC1[CH]C1 + N#Cc1cc[c]cc1	473.6
C-H	CC#CC1CC1c1c[c]c(C#N)cc1 + hydrogen atom ([H])	478.2
C-C	methyl radical ([CH3]) + [C]#CC1CC1c1ccc(C#N)cc1	516.2
C-C	[C]#CC + N#Cc1ccc(C2[CH]C2)cc1	554.5
C-C	CC#CC1CC1c1cc[c]cc1 + [C]#N	562.6

## C#Cc1cc2ccc(Cl)cc2o1

bond	radicals formed	bond dissociation enthalpy (kJ/mol)
C-Cl	C#Cc1cc2cc[c]cc2o1 + chlorine atom ([Cl])	404.5
C-H	C#Cc1cc2[c]cc(Cl)cc2o1 + hydrogen atom ([H])	476.3
C-H	C#Cc1cc2c[c]c(Cl)cc2o1 + hydrogen atom ([H])	481.1
C-H	C#Cc1cc2ccc(Cl)[c]c2o1 + hydrogen atom ([H])	489.7
C-H	C#Cc1[c]c2ccc(Cl)cc2o1 + hydrogen atom ([H])	505.7
C-H	[C]#Cc1cc2ccc(Cl)cc2o1 + hydrogen atom ([H])	528.1
C-C	[C]#C + Clc1ccc2c[c]oc2c1	612.3

## C[Si](C)(C)C=NCc1ccc(C#N)cc1

bond	radicals formed	bond dissociation enthalpy (kJ/mol)
C-N	C[Si](C)(C)C=[N] + [CH2]c1ccc(C#N)cc1	231.4
C-H	C[Si](C)(C)C=N[CH]c1ccc(C#N)cc1 + hydrogen atom ([H])	318.0
C-Si	C[Si](C)C + [CH]=NCc1ccc(C#N)cc1	366.3
C-H	C[Si](C)(C)[C]=NCc1ccc(C#N)cc1 + hydrogen atom ([H])	373.5
C-C	[CH2]N=C[Si](C)(C)C + N#Cc1cc[c]cc1	377.5
C-Si	methyl radical ([CH3]) + C[Si](C)C=NCc1ccc(C#N)cc1	380.5
C-H	[CH2][Si](C)(C)C=NCc1ccc(C#N)cc1 + hydrogen atom ([H])	423.6
C-H	C[Si](C)(C)C=NCc1[c]cc(C#N)cc1 + hydrogen atom ([H])	473.4
C-H	C[Si](C)(C)C=NCc1c[c]c(C#N)cc1 + hydrogen atom ([H])	477.7
C-C	C[Si](C)(C)C=NCc1cc[c]cc1 + [C]#N	562.6

## N#CCC(C(=O)O)C(=O)O

bond	radicals formed	bond dissociation enthalpy (kJ/mol)
C-C	[CH2]C#N + O=C(O)[CH]C(=O)O	306.5
C-C	N#CC[CH]C(=O)O + O=[C]O	348.2
C-H	N#CC[C](C(=O)O)C(=O)O + hydrogen atom ([H])	381.1
C-H	N#C[CH]C(C(=O)O)C(=O)O + hydrogen atom ([H])	396.3
C-O	N#CCC([C]=O)C(=O)O + hydroxyl radical ([OH])	459.4
O-H	N#CCC(C([O])=O)C(=O)O + hydrogen atom ([H])	468.1
C-C	[C]#N + [CH2]C(C(=O)O)C(=O)O	500.4